## Calculated conformers (gas phase, atoms numbered as in the SMILES, hydrogens last, ±0.4 kJ/mol)

### C=C[C@@]1(O[C@@H](S)c2nnc[nH]2)C[C@H](CO)C[C@@H]1C

conformer	shape	ΔE (kJ/mol)
1	C1-C2-C3-O4 137°; C2-C3-O4-C5 -55°; C3-O4-C5-S6 113°; O4-C5-S6-H23 167°; O4-C5-C7-N8 169°; hydrogen bond N11-H···O15 1.99 Å	0.0
2	C1-C2-C3-O4 -126°; C2-C3-O4-C5 53°; C3-O4-C5-S6 122°; O4-C5-S6-H23 63°; O4-C5-C7-N8 26°	8.9
3	C1-C2-C3-O4 15°; C2-C3-O4-C5 66°; C3-O4-C5-S6 109°; O4-C5-S6-H23 163°; O4-C5-C7-N8 160°	11.4
4	C1-C2-C3-O4 136°; C2-C3-O4-C5 -46°; C3-O4-C5-S6 108°; O4-C5-S6-H23 173°; O4-C5-C7-N8 138°	12.4
5	C1-C2-C3-O4 137°; C2-C3-O4-C5 -45°; C3-O4-C5-S6 111°; O4-C5-S6-H23 172°; O4-C5-C7-N8 153°	13.0

### C=C[C@@]1(O[C@@H](S)c2nnc[nH]2)C[C@H](CO)C[C@H]1C

conformer	shape	ΔE (kJ/mol)
1	C1-C2-C3-O4 43°; C2-C3-O4-C5 39°; C3-O4-C5-S6 61°; O4-C5-S6-H23 -74°; O4-C5-C7-N8 135°; hydrogen bond N11-H···O15 1.96 Å	0.0
2	C1-C2-C3-O4 2°; C2-C3-O4-C5 -177°; C3-O4-C5-S6 141°; O4-C5-S6-H23 175°; O4-C5-C7-N8 116°; hydrogen bond O15-H···N8 2.02 Å	0.1
3	C1-C2-C3-O4 101°; C2-C3-O4-C5 -61°; C3-O4-C5-S6 109°; O4-C5-S6-H23 74°; O4-C5-C7-N8 164°; hydrogen bond N11-H···O15 1.96 Å	4.1
4	C1-C2-C3-O4 -108°; C2-C3-O4-C5 -59°; C3-O4-C5-S6 114°; O4-C5-S6-H23 -57°; O4-C5-C7-N8 169°; hydrogen bond N11-H···O15 1.96 Å	4.6
5	C1-C2-C3-O4 53°; C2-C3-O4-C5 33°; C3-O4-C5-S6 48°; O4-C5-S6-H23 72°; O4-C5-C7-N8 142°; hydrogen bond N11-H···O15 1.97 Å	8.0

### C=C[C@@]1(OC)CCC[C@@]1(NN)N/C=N/[C@@H]1NCCCS1

conformer	shape	ΔE (kJ/mol)
1	C1-C2-C3-O4 7°; C2-C3-O4-C5 80°; C8-C9-N10-N11 67°; C9-N10-N11-H34 18°; C8-C9-N12-C13 -41°; N14 on C15 axial; hydrogen bond N11-H···N14 2.12 Å	0.0
2	C1-C2-C3-O4 -128°; C2-C3-O4-C5 66°; C8-C9-N10-N11 53°; C9-N10-N11-H34 -34°; C8-C9-N12-C13 -171°; N14 on C15 equatorial	6.5
3	C1-C2-C3-O4 -126°; C2-C3-O4-C5 58°; C8-C9-N10-N11 -35°; C9-N10-N11-H34 46°; C8-C9-N12-C13 -68°; N14 on C15 equatorial; hydrogen bond N11-H···O4 2.27 Å	8.0
4	C1-C2-C3-O4 13°; C2-C3-O4-C5 76°; C8-C9-N10-N11 49°; C9-N10-N11-H34 148°; C8-C9-N12-C13 26°; N14 on C15 equatorial; hydrogen bond N10-H···O4 2.12 Å	8.1
5	C1-C2-C3-O4 122°; C2-C3-O4-C5 65°; C8-C9-N10-N11 76°; C9-N10-N11-H34 89°; C8-C9-N12-C13 174°; N14 on C15 axial	12.3

### C=C[C@@]1(OC)CCC[C@@]1(NN)N/C=N\[C@@H]1NCCCS1

conformer	shape	ΔE (kJ/mol)
1	C1-C2-C3-O4 -132°; C2-C3-O4-C5 65°; C8-C9-N10-N11 180°; C9-N10-N11-H34 -81°; C8-C9-N12-C13 -60°; N14 on C15 axial; hydrogen bond N11-H···O4 2.05 Å	0.0
2	C1-C2-C3-O4 17°; C2-C3-O4-C5 74°; C8-C9-N10-N11 54°; C9-N10-N11-H34 148°; C8-C9-N12-C13 -51°; N14 on C15 axial	4.5
3	C1-C2-C3-O4 -136°; C2-C3-O4-C5 66°; C8-C9-N10-N11 75°; C9-N10-N11-H34 -88°; C8-C9-N12-C13 179°	5.3

### C=C[C@@]1(OC)CCC[C@@]1(NN)N/C=N\[C@H]1NCCCS1

conformer	shape	ΔE (kJ/mol)
1	C1-C2-C3-O4 2°; C2-C3-O4-C5 80°; C8-C9-N10-N11 173°; C9-N10-N11-H34 87°; C8-C9-N12-C13 25°; N14 on C15 axial	0.0
2	C1-C2-C3-O4 -134°; C2-C3-O4-C5 63°; C8-C9-N10-N11 174°; C9-N10-N11-H34 -156°; C8-C9-N12-C13 166°; N14 on C15 equatorial; hydrogen bond N12-H···N16 2.11 Å	21.4
3	C1-C2-C3-O4 19°; C2-C3-O4-C5 74°; C8-C9-N10-N11 70°; C9-N10-N11-H34 30°; C8-C9-N12-C13 15°	28.2
4	C1-C2-C3-O4 -115°; C2-C3-O4-C5 -42°; C8-C9-N10-N11 -176°; C9-N10-N11-H34 58°; C8-C9-N12-C13 -130°; N14 on C15 equatorial; hydrogen bond N11-H···O4 1.96 Å; hydrogen bond N12-H···N16 2.08 Å	36.0

### C=C[C@@]1(OC)Cc2cc(C(F)F)cc(C(F)F)c2C1

conformer	shape	ΔE (kJ/mol)
1	C1-C2-C3-O4 137°; C2-C3-O4-C5 -64°; C8-C9-C10-F11 151°; C13-C14-C15-F16 112°	0.0
2	C1-C2-C3-O4 -139°; C2-C3-O4-C5 64°; C8-C9-C10-F11 -34°; C13-C14-C15-F16 -129°	0.0
3	C1-C2-C3-O4 -16°; C2-C3-O4-C5 -73°; C8-C9-C10-F11 39°; C13-C14-C15-F16 115°	2.6
4	C1-C2-C3-O4 13°; C2-C3-O4-C5 75°; C8-C9-C10-F11 27°; C13-C14-C15-F16 122°	2.8
5	C1-C2-C3-O4 122°; C2-C3-O4-C5 -70°; C8-C9-C10-F11 145°; C13-C14-C15-F16 1°	3.7